## Computed isomers (gas phase, 298.15 K)

### C4H9N3O (±0.18 kcal/mol)

isomer	enthalpy above the lowest of these (kcal/mol)
NCC/N=C/C(N)=O	0.0
NCC/N=C\C(N)=O	3.4

### C11H18O3 (±0.6 kcal/mol)

isomer	enthalpy above the lowest of these (kcal/mol)
C=CCCC(=O)OC(=O)CC(C)(C)C	0.0
CC(=O)CCOC(=O)/C=C/C(C)(C)C	2.5
CC(=O)OCC(=O)/C=C/CC(C)(C)C	4.2
CC(=O)OC/C=C/C(=O)CC(C)(C)C	4.5
COC(=O)CC(=O)/C=C/CC(C)(C)C	5.5
COC(=O)C/C=C/C(=O)CC(C)(C)C	6.7
C=C[C@H](CC(=O)O)O/C=C/C(C)(C)C	20.2
C=C[C@H](O/C=C/C(C)(C)C)OC(C)=O	24.1
C=CO[C@H](/C=C/C(=O)OC)C(C)(C)C	26.8
C=CO[C@H](/C=C/C(C)(C)C)C(=O)OC	31.8
C=C[C@H](O/C=C/C(C)(C)C)C(=O)OC	33.5
C[C@H](C[C@@H]1CO1)OC(=O)CC1CCC1	38.2

### C8H12SSi (±0.2 kcal/mol)

isomer	enthalpy above the lowest of these (kcal/mol)
[SiH3][C@H]1CC[C@@H]1c1cccs1	0.0
[SiH3][C@H]1CC[C@H]1c1cccs1	0.3

### C8H7BrFN3O2 (±0.2 kcal/mol)

isomer	enthalpy above the lowest of these (kcal/mol)
O=[N+]([O-])[C@H]1C[C@@H](F)c2nc(Br)ccc2N1	0.0
O=[N+]([O-])[C@H]1C[C@H](F)c2nc(Br)ccc2N1	1.8

### C5H6N2O5 (±0.2 kcal/mol)

isomer	enthalpy above the lowest of these (kcal/mol)
CO[C@H]1C(=O)NC(=O)[C@@H]1[N+](=O)[O-]	0.0
CO[C@H]1C(=O)NC(=O)[C@H]1[N+](=O)[O-]	1.5

### C15H15ClN2O2S2 (±0.9 kcal/mol)

isomer	enthalpy above the lowest of these (kcal/mol)
O=C(CN1C[C@H](Cl)Cc2oc3c(c21)CCCS3)c1cnsc1	0.0
Cl[C@]1(OCc2nccs2)CCO[C@H](/N=C/c2ccccc2)S1	1.9

### C12H24NOPS2 (±0.3 kcal/mol)

isomer	enthalpy above the lowest of these (kcal/mol)
C[P@](CCCO)C[C@]1(C)CS[C@@H]2NCS[C@@H]2C1	0.0
C[P@](CCCO)C[C@@]1(C)CS[C@H]2NCS[C@@H]2C1	0.7
C[P@](CCCO)C[C@]1(C)CS[C@H]2NCS[C@@H]2C1	1.1
C[P@](CCCO)C[C@@]1(C)CS[C@H]2NCS[C@H]2C1	2.2

### C13H20N2 (±0.2 kcal/mol)

isomer	enthalpy above the lowest of these (kcal/mol)
C(#C[C@H]1CCCN1)[C@@H]1CC[C@H]2NC[C@H]2C1	0.0
C(#C[C@H]1CCCN1)[C@H]1CC[C@H]2NC[C@H]2C1	0.6
C(#C[C@H]1CCCN1)[C@H]1CC[C@@H]2NC[C@H]2C1	5.7
C(#C[C@H]1CCCN1)[C@H]1CC[C@H]2NC[C@@H]2C1	5.9